# Effects of one substituent (calculated, gas phase, 298.15 K, from a machine-learned potential, ±0.02 eV)

## Bond dissociation enthalpy

substituent	molecule	product	bond dissociation enthalpy (eV)
fluoro	NCCF	[NH]CCF + [H]	4.378
vinyl	C=CCCN	C=CCC[NH] + [H]	4.342
chloromethyl	NCCCCl	[NH]CCCCl + [H]	4.304
dimethylphosphino	CP(C)CCN	CP(C)CC[NH] + [H]	4.324
bromo	NCCBr	[NH]CCBr + [H]	4.369
hydroxy	ethanolamine (NCCO)	[NH]CCO + [H]	4.350
cyclobutyl	NCCC1CCC1	[NH]CCC1CCC1 + [H]	4.301
cyclopropyl	NCCC1CC1	[NH]CCC1CC1 + [H]	4.314

substituent	molecule	product	bond dissociation enthalpy (eV)
dimethylamino	CN(C)COC(=O)C(N)[N+](=O)[O-]	CN(C)COC(=O)C([NH])[N+](=O)[O-] + [H]	4.583
acetoxy	CC(=O)OCOC(=O)C(N)[N+](=O)[O-]	CC(=O)OCOC(=O)C([NH])[N+](=O)[O-] + [H]	4.568
fluoro	NC(C(=O)OCF)[N+](=O)[O-]	[NH]C(C(=O)OCF)[N+](=O)[O-] + [H]	4.570
ethyl	CCCOC(=O)C(N)[N+](=O)[O-]	CCCOC(=O)C([NH])[N+](=O)[O-] + [H]	4.595
chloro	NC(C(=O)OCCl)[N+](=O)[O-]	[NH]C(C(=O)OCCl)[N+](=O)[O-] + [H]	4.577
hydroxy	NC(C(=O)OCO)[N+](=O)[O-]	[NH]C(C(=O)OCO)[N+](=O)[O-] + [H]	4.543
carbamoyl	NC(=O)COC(=O)C(N)[N+](=O)[O-]	[NH]C(C(=O)OCC(N)=O)[N+](=O)[O-] + [H]	4.654
methoxy	COCOC(=O)C(N)[N+](=O)[O-]	COCOC(=O)C([NH])[N+](=O)[O-] + [H]	4.603

## Proton affinity

substituent	molecule	product	proton affinity (eV)
nitro	CSc1ccc([N+](=O)[O-])nn1	CSc1ccc([N+](=O)[O-])[nH+]n1	9.101
cyclopropyl	CSc1ccc(C2CC2)nn1	CSc1ccc(C2CC2)[nH+]n1	9.950
methoxy	COc1ccc(SC)nn1	COc1ccc(SC)n[nH+]1	9.712
acetamido	CSc1ccc(NC(C)=O)nn1	CSc1ccc(NC(C)=O)[nH+]n1	9.971
carbamoyl	CSc1ccc(C(N)=O)nn1	CSc1ccc(C(N)=O)[nH+]n1	9.492
acetyl	CSc1ccc(C(C)=O)nn1	CSc1ccc(C(C)=O)[nH+]n1	9.580
mercapto	CSc1ccc(S)nn1	CSc1ccc(S)[nH+]n1	9.609
carboxy	CSc1ccc(C(=O)O)nn1	CSc1ccc(C(=O)O)[nH+]n1	9.461